Geometry and vibrations of CC(C)(NO)[C@@H]1CCCCC[C@H](OC(=O)c2cnnnc2)C1, C15H24N4O3 (calculated, gas phase, Å, at the energy minimum)

Harmonic vibrations (cm^-1): 26, 28, 36, 58, 61, 94, 108, 126, 150, 157, 164, 208, 233, 247, 251, 265, 276, 287, 299, 308, 333, 338, 358, 362, 372, 391, 397, 418, 442, 450, 463, 493, 554, 560, 627, 670, 726, 754, 765, 774, 786, 813, 827, 849, 859, 884, 896, 932, 944, 947, 956, 968, 977, 985, 999, 999, 1003, 1021, 1037, 1052, 1058, 1077, 1091, 1119, 1132, 1145, 1153, 1162, 1179, 1186, 1210, 1223, 1233, 1255, 1268, 1286, 1309, 1316, 1325, 1330, 1349, 1359, 1367, 1377, 1378, 1383, 1394, 1396, 1399, 1405, 1410, 1412, 1417, 1428, 1486, 1488, 1490, 1493, 1498, 1498, 1504, 1518, 1521, 1524, 1527, 1578, 1623, 1774, 2985, 3021, 3031, 3032, 3032, 3042, 3046, 3047, 3057, 3059, 3073, 3082, 3087, 3104, 3115, 3120, 3123, 3125, 3130, 3137, 3209, 3215, 3454, 3841
Zero-point energy: 1032 kJ/mol
Entropy at 298.15 K (vibrations below 60 cm^-1 counted as 60): 632.1 J/(mol K)
Rotational constants (GHz): 0.394, 0.164, 0.128

46
CC(C)(NO)[C@@H]1CCCCC[C@H](OC(=O)c2cnnnc2)C1
H 3.551 -0.044 -2.405
H 0.193 -0.819 4.166
C -3.878 0.085 -1.299
N 1.164 1.255 -2.150
C 3.077 2.047 -0.804
H 0.641 1.471 0.318
C -0.919 -1.829 1.740
N -5.664 -1.288 -2.052
C 0.243 -0.561 -0.168
C 1.238 0.565 0.144
H 3.473 2.423 -1.745
H 1.178 -2.305 1.694
H -1.713 -1.708 2.480
H 0.757 -1.524 -0.197
N -6.188 -0.258 -2.693
H 0.666 2.082 -1.831
H 3.918 1.740 -0.186
H 2.599 -0.621 1.342
C -4.486 1.116 -1.993
C 2.915 -0.326 -1.568
H -0.147 -0.386 -1.168
H -4.151 -2.013 -0.863
H 1.823 -1.359 3.850
N -5.619 0.938 -2.673
O -2.064 1.399 -0.518
C 2.125 0.884 -1.088
C 1.259 0.375 2.731
H 2.828 1.102 1.473
H 1.564 1.151 -3.995
H 3.554 -0.708 -0.772
H 1.837 0.932 3.471
C -0.936 -0.636 0.801
H 2.250 -1.123 -1.899
C 2.063 0.329 1.418
O -2.182 -0.780 0.052
C 0.920 -0.979 3.366
C 0.413 -2.080 2.439
H -1.031 0.299 1.347
H 2.555 2.861 -0.296
H 0.305 -2.991 3.029
C -2.611 0.324 -0.553
C -4.528 -1.133 -1.364
H 0.354 0.964 2.580
H -4.062 2.110 -2.008
O 1.887 1.728 -3.300
H -1.170 -2.710 1.146